Reaction thermochemistry, calculated (isolated molecules, 298.15 K, ±0.03 eV)

| reaction | heat of reaction (eV) |
| --- | --- |
| O=[N+]([O-])c1cc(CO)oc1C1CO1 + O (water) ⇌ OCc1ccc(C2CO2)o1 + O[N+](=O)[O-] (nitric acid) | 1.161 |
| O=Cc1ccc(C2CO2)o1 + [H][H] (hydrogen) ⇌ OCc1ccc(C2CO2)o1 | -0.670 |
| N#CCC(Br)(C1CC1)C(Br)c1ccc([N+](=O)[O-])cc1 ⇌ N#CCC(=Cc1ccc([N+](=O)[O-])cc1)C1CC1 + BrBr (bromine) | 1.064 |
| N#CCC(Cl)(Cc1ccc([N+](=O)[O-])cc1)C1CC1 ⇌ N#CCC(=Cc1ccc([N+](=O)[O-])cc1)C1CC1 + Cl (hydrogen chloride) | 0.655 |
| CN(C)C1CCC(Cl)C(S(C)(=O)=O)N1 + Cl (hydrogen chloride) ⇌ CN(C)C1CCCC(S(C)(=O)=O)N1 + ClCl (chlorine) | 1.203 |
| CN(C)C1CCCC(Cl)(S(C)(=O)=O)N1 + Cl (hydrogen chloride) ⇌ CN(C)C1CCCC(S(C)(=O)=O)N1 + ClCl (chlorine) | 1.349 |
| FC1CN(S)CC(Cl)O1 + Cl (hydrogen chloride) ⇌ FC1CN(S)CCO1 + ClCl (chlorine) | 1.277 |
| FC1OCCN(S)C1Cl + Cl (hydrogen chloride) ⇌ FC1CN(S)CCO1 + ClCl (chlorine) | 1.420 |
| CC(C)C1(Cl)CC(S)CCC1=O + Cl (hydrogen chloride) ⇌ CC(C)C1CC(S)CCC1=O + ClCl (chlorine) | 1.296 |
| CC(C)C1CC(S)CCC1O ⇌ CC(C)C1CC(S)CCC1=O + [H][H] (hydrogen) | 0.634 |
| FC(F)(F)c1ccc(N2CC(Cl)N=N2)cc1 + Cl (hydrogen chloride) ⇌ FC(F)(F)c1ccc(N2CCN=N2)cc1 + ClCl (chlorine) | 1.209 |
| FC(F)(F)c1ccc(N2CCN=N2)c(Cl)c1 + Cl (hydrogen chloride) ⇌ FC(F)(F)c1ccc(N2CCN=N2)cc1 + ClCl (chlorine) | 1.100 |